Conformers, computed (isolated molecules, atoms numbered as in the SMILES, hydrogens last, from a machine-learned potential, ±0.1 kcal/mol):

CC(C)c1cc2oncc2cc1NC(=O)NCn1nncc1C#N

conformer: shape | relative energy (kcal/mol)
- 1: C1-C2-C4-C5 -27°; C11-C12-N13-C14 73°; C12-N13-C14-O15 172°; N13-C14-N16-C17 -174°; C14-N16-C17-N18 80° | 0.00
- 2: C1-C2-C4-C5 -105°; C11-C12-N13-C14 36°; C12-N13-C14-O15 1°; N13-C14-N16-C17 23°; C14-N16-C17-N18 -94°; hydrogen bond N13-H···N19 2.18 Å | 0.58
- 3: C1-C2-C4-C5 -20°; C11-C12-N13-C14 -18°; C12-N13-C14-O15 3°; N13-C14-N16-C17 21°; C14-N16-C17-N18 -90°; hydrogen bond N13-H···N19 2.20 Å | 1.29
- 4: C1-C2-C4-C5 -105°; C11-C12-N13-C14 20°; C12-N13-C14-O15 0°; N13-C14-N16-C17 171°; C14-N16-C17-N18 -69° | 1.58
- 5: C1-C2-C4-C5 114°; C11-C12-N13-C14 -1°; C12-N13-C14-O15 3°; N13-C14-N16-C17 171°; C14-N16-C17-N18 -69° | 3.44

CC(C)c1cc[nH]c1/C=N/O

- 1: C1-C2-C4-C5 -62°; N7-C8-C9-N10 -1°; C9-N10-O11-H23 -180° | 0.00
- 2: C1-C2-C4-C5 117°; N7-C8-C9-N10 0°; C9-N10-O11-H23 -180° | 1.11
- 3: C1-C2-C4-C5 -97°; N7-C8-C9-N10 173°; C9-N10-O11-H23 179° | 2.88
- 4: C1-C2-C4-C5 117°; N7-C8-C9-N10 -180°; C9-N10-O11-H23 -180° | 4.32

CC(C)c1ccc(B(O)O)nc1

- 1: C1-C2-C4-C5 62°; C6-C7-B8-O9 1°; C7-B8-O9-H22 -179°; C7-B8-O10-H23 0°; hydrogen bond O10-H···N11 2.22 Å | 0.00
- 2: C1-C2-C4-C5 64°; C6-C7-B8-O9 -1°; C7-B8-O9-H22 0°; C7-B8-O10-H23 0°; hydrogen bond O10-H···N11 2.18 Å | 3.38
- 3: C1-C2-C4-C5 -123°; C6-C7-B8-O9 179°; C7-B8-O9-H22 0°; C7-B8-O10-H23 0°; hydrogen bond O9-H···N11 2.18 Å | 3.68

CC(C)c1ccc(C#Cn2cc(C(=O)OC(F)(F)F)cc2S)nc1

- 1: C1-C2-C4-C5 60°; C11-C12-C13-O14 179°; C12-C13-O15-C16 -180°; C13-O15-C16-F17 61°; C20-C21-S22-H36 129° | 0.00
- 2: C1-C2-C4-C5 62°; C11-C12-C13-O14 -1°; C12-C13-O15-C16 -179°; C13-O15-C16-F17 -62°; C20-C21-S22-H36 129° | 0.23
- 3: C1-C2-C4-C5 121°; C11-C12-C13-O14 -179°; C12-C13-O15-C16 -180°; C13-O15-C16-F17 62°; C20-C21-S22-H36 -113° | 0.30
- 4: C1-C2-C4-C5 -63°; C11-C12-C13-O14 179°; C12-C13-O15-C16 -179°; C13-O15-C16-F17 180°; C20-C21-S22-H36 -2° | 1.57
- 5: C1-C2-C4-C5 -60°; C11-C12-C13-O14 0°; C12-C13-O15-C16 180°; C13-O15-C16-F17 -62°; C20-C21-S22-H36 -1° | 1.99

CC(C)c1ccc(C#N)c(NO)c1

- 1: C1-C2-C4-C5 119°; C7-C10-N11-O12 157°; C10-N11-O12-H24 125° | 0.00
- 2: C1-C2-C4-C5 -60°; C7-C10-N11-O12 157°; C10-N11-O12-H24 124° | 0.05
- 3: C1-C2-C4-C5 63°; C7-C10-N11-O12 55°; C10-N11-O12-H24 -110° | 1.37
- 4: C1-C2-C4-C5 -123°; C7-C10-N11-O12 56°; C10-N11-O12-H24 -110° | 1.40

CC(C)c1ccc(C(=O)O)cc1C(F)(F)F

- 1: C1-C2-C4-C5 -62°; C6-C7-C8-O9 0°; C7-C8-O10-H26 -180°; C11-C12-C13-F14 120° | 0.00
- 2: C1-C2-C4-C5 -95°; C6-C7-C8-O9 0°; C7-C8-O10-H26 180°; C11-C12-C13-F14 -103° | 4.32
- 3: C1-C2-C4-C5 -61°; C6-C7-C8-O9 19°; C7-C8-O10-H26 7°; C11-C12-C13-F14 0° | 6.28